## Computed length of the C=O bond by substituent (isolated molecules)

substituent,molecule,length of the C=O bond (Å)
cyano,N#CCNC(=O)CC#N,1.212
nitro,N#CCNC(=O)C[N+](=O)[O-],1.213
trifluoromethyl,N#CCNC(=O)CC(F)(F)F,1.213
methylsulfonyl,CS(=O)(=O)CC(=O)NCC#N,1.214
H,CC(=O)NCC#N,1.214
ethynyl,C#CCC(=O)NCC#N,1.214
fluoro,N#CCNC(=O)CF,1.215
methyl,CCC(=O)NCC#N,1.215
methylthio,CSCC(=O)NCC#N,1.215
vinyl,C=CCC(=O)NCC#N,1.215
dimethylamino,CN(C)CC(=O)NCC#N,1.215
isopropyl,CC(C)CC(=O)NCC#N,1.215
chloro,N#CCNC(=O)CCl,1.215
acetoxy,CC(=O)OCC(=O)NCC#N,1.215
ethyl,CCCC(=O)NCC#N,1.215
phenyl,N#CCNC(=O)Cc1ccccc1,1.215
hydroperoxy,N#CCNC(=O)COO,1.216
cyclopropyl,N#CCNC(=O)CC1CC1,1.216
tert-butyl,CC(C)(C)CC(=O)NCC#N,1.216
mercapto,N#CCNC(=O)CS,1.216
methoxy,COCC(=O)NCC#N,1.216
carboxy,N#CCNC(=O)CC(=O)O,1.216
acetyl,CC(=O)CC(=O)NCC#N,1.216
hydroxy,N#CCNC(=O)CO,1.216
methoxycarbonyl,COC(=O)CC(=O)NCC#N,1.216
bromo,N#CCNC(=O)CBr,1.216
carbamoyl,N#CCNC(=O)CC(N)=O,1.216
benzyl,N#CCNC(=O)CCc1ccccc1,1.216
acetamido,CC(=O)NCC(=O)NCC#N,1.216
formyl,N#CCNC(=O)CC=O,1.216
amino,N#CCNC(=O)CN,1.217
trimethylsilyl,C[Si](C)(C)CC(=O)NCC#N,1.217
aminomethyl,N#CCNC(=O)CCN,1.218
hydroxymethyl,N#CCNC(=O)CCO,1.220